Computed bonds broken and formed (isolated molecules, 298.15 K, bond dissociation enthalpies in kJ/mol, machine-learned potential, ±2 kJ/mol):

COC(=O)c1cc(N)on1 + water (O) → COC(=O)O + Nc1ccno1; broken C-C in COC(=O)c1cc(N)on1 449.3, O-H in water (O) 496.4; formed C-O in COC(=O)O 468.3, C-H in Nc1ccno1 485.1; ΔH 945.7 - 953.4 = -7.7 kJ/mol